**Bond dissociation enthalpies of CCc1ncc(C(C)=O)cn1, computed (gas phase, 298.15 K, machine-learned potential, ±2 kJ/mol)**

| bond | radicals formed | bond dissociation enthalpy (kJ/mol) |
| --- | --- | --- |
| C-C | [CH3] (methyl radical) + [CH2]c1ncc(C(C)=O)cn1 | 334 |
| C-C | CCc1ncc([C]=O)cn1 + [CH3] (methyl radical) | 359 |
| C-H | C[CH]c1ncc(C(C)=O)cn1 + [H] (hydrogen atom) | 366 |
| C-H | [CH2]C(=O)c1cnc(CC)nc1 + [H] (hydrogen atom) | 404 |
| C-C | CCc1nc[c]cn1 + C[C]=O (acetyl radical) | 413 |
| C-H | [CH2]Cc1ncc(C(C)=O)cn1 + [H] (hydrogen atom) | 428 |
| C-C | [CH2]C (ethyl radical) + CC(=O)c1cn[c]nc1 | 429 |
| C-H | CCc1n[c]c(C(C)=O)cn1 + [H] (hydrogen atom) | 452 |